# Computed electron affinities of radicals (gas phase, 298.15 K, ±0.7 kcal/mol)

| radical | anion | electron affinity (kcal/mol) |
| --- | --- | --- |
| [CH2]C(=O)NC(NC(=O)c1ccccc1)S(C)(=O)=O | [CH2-]C(=O)NC(NC(=O)c1ccccc1)S(C)(=O)=O | 59.0 |
| CC(=O)[N]C(NC(=O)c1ccccc1)S(C)(=O)=O | CC(=O)[N-]C(NC(=O)c1ccccc1)S(C)(=O)=O | 87.0 |
| CC(=O)N[C](NC(=O)c1ccccc1)S(C)(=O)=O | CC(=O)N[C-](NC(=O)c1ccccc1)S(C)(=O)=O | 53.6 |
| CC(=O)NC([N]C(=O)c1ccccc1)S(C)(=O)=O | CC(=O)NC([N-]C(=O)c1ccccc1)S(C)(=O)=O | 88.3 |
| [CH2]S(=O)(=O)C(NC(C)=O)NC(=O)c1ccccc1 | [CH2-]S(=O)(=O)C(NC(C)=O)NC(=O)c1ccccc1 | 66.5 |